Enthalpies of isomers (calculated, isolated molecules, 298.15 K)

**C19H32N4 (±4 kJ/mol)**

isomer	enthalpy above the lowest of these (kJ/mol)
CN(C)c1cc(/N=C/C2CC[C@H]3CCCCCC[C@@H]3CC2)[nH]n1	104
Cc1nnc(CN[C@]23CCC[C@H]2CCCC[C@@H]2CCCC[C@H]23)[nH]1	0
CN1C[C@]2(C(C)(C)C)CCNC[C@@H]2C[C@H]1CNc1ccncc1	24
C[C@H]1CCN[C@@]2(N(C)C)CCN[C@H](CCc3ccccn3)[C@H]2C1	50

**C10H14ClF3N2O5 (±1.3 kJ/mol)**

isomer	enthalpy above the lowest of these (kJ/mol)
COC(=O)N[C@H]1CC[C@@H]2[C@](N)(OC[C@]2(Cl)OC(F)(F)F)O1	6
COC(=O)N[C@H]1CC[C@H]2[C@@](N)(OC[C@]2(Cl)OC(F)(F)F)O1	0
COC(=O)N[C@H]1CC[C@@H]2[C@](N)(OC[C@@]2(Cl)OC(F)(F)F)O1	5
COC(=O)N[C@H]1CC[C@H]2[C@@](N)(OC[C@@]2(Cl)OC(F)(F)F)O1	1

**C9H11NO2 (±0.9 kJ/mol)**

isomer	enthalpy above the lowest of these (kJ/mol)
COC/C(O)=C\c1ccncc1	9
COC/C(O)=C/c1ccncc1	0

**C12H15Br (±2 kJ/mol)**

isomer	enthalpy above the lowest of these (kJ/mol)
C=Cc1cccc(C(C)(C)CBr)c1	5
CC(C)C/C=C/c1cccc(Br)c1	6
CC(C)c1cccc(/C=C/CBr)c1	0
C=C(C)[C@H](Br)CCc1ccccc1	2
Br[C@H](CCc1ccccc1)C1CC1	36
C=C(c1ccccc1Br)C(C)(C)C	15

**C9H7FN6OS (±1.2 kJ/mol)**

isomer	enthalpy above the lowest of these (kJ/mol)
Fc1nc(/N=C\c2nnns2)nc2c1COCC2	15
Fc1nc(/N=C/c2nnns2)nc2c1COCC2	0

**C6H9BO4 (±2 kJ/mol)**

isomer	enthalpy above the lowest of these (kJ/mol)
CC#C[C@H](CB(O)O)C(=O)O	35
C=C(/C=C/C(=O)OC)B(O)O	24
COC(=O)/C=C/C=C/B(O)O	14
CC#CC[C@H](B(O)O)C(=O)O	29
C=C/C=C(\B(O)O)C(=O)OC	0
C#CCCOC(=O)CB(O)O	68

**C12H20O2S (±1 kJ/mol)**

isomer	enthalpy above the lowest of these (kJ/mol)
COC(=O)[C@H]1CCS[C@@H]2CCCC[C@H]2C1	0
COC(=O)[C@H]1CCS[C@@H]2CCCC[C@@H]2C1	16
COC(=O)[C@H]1CCS[C@H]2CCCC[C@@H]2C1	4
COC(=O)[C@H]1CCS[C@H]2CCCC[C@H]2C1	4

**C2H6O2S2 (±1.2 kJ/mol)**

isomer	enthalpy above the lowest of these (kJ/mol)
OCSSCO	0
CS(=O)(=O)CS	12
C[S@](=O)[C@@H](O)S	63